Geometry (calculated, gas phase, Å, at the energy minimum):

26
C11H12OS2
H -1.641 3.953 -1.895
H -1.427 1.738 -2.849
C 2.970 -3.226 0.256
C 2.416 -0.973 0.501
C -2.667 0.784 0.252
H 4.636 -3.460 1.675
H -3.192 -0.117 2.187
H 1.369 -2.251 -0.904
C -1.961 0.580 -1.067
C -1.727 1.858 -1.816
S -0.432 -0.410 -0.980
C 0.647 0.684 -0.159
C -1.832 3.079 -1.290
C -2.402 0.006 1.459
H 0.321 1.714 -0.139
H 2.902 -4.226 -0.143
C 1.816 0.343 0.412
S 3.729 -1.200 1.602
H -1.631 -0.753 1.437
H -3.657 1.217 0.139
C 2.132 -2.154 -0.149
H -2.103 3.235 -0.255
H -2.601 -0.066 -1.676
C 3.884 -2.853 1.201
H 2.370 1.149 0.877
O -1.918 1.350 1.325
SMILES: C=C[C@@H](S/C=C\c1cccs1)[C@H]1CO1

26
C10H12OS3
H -2.166 4.069 3.791
H -2.854 2.030 5.297
C -2.228 1.962 4.421
C 0.486 -3.121 -2.903
H -1.807 -0.213 4.390
H 0.799 -4.047 -3.362
C 0.468 0.084 0.922
H -0.263 -1.099 2.495
C -1.884 3.039 3.655
S 1.925 0.284 -2.270
C 0.969 -1.101 -1.530
S 1.403 -1.225 0.228
C 1.037 0.324 -3.832
H -0.092 -0.868 -1.634
H -0.546 -2.822 -3.031
H 1.475 1.132 -4.411
H 1.153 -0.623 -4.353
H -0.010 0.540 -3.625
H 0.550 1.044 0.429
C -0.213 -0.105 2.063
O 1.531 1.523 -1.558
S -0.874 2.595 2.345
C -0.902 0.933 2.804
C -1.663 0.755 3.934
H 2.367 -2.706 -2.070
C 1.339 -2.383 -2.194
SMILES: C=C[C@@H](S/C=C/c1cccs1)[S@@](C)=O

26
C10H12OS3
C -4.875 1.464 0.685
C 3.370 -1.978 -1.449
C -5.278 0.176 0.477
H 2.797 -2.623 -0.798
C -2.962 -0.081 0.413
C 1.962 0.048 -0.927
H -5.488 2.336 0.834
S 2.662 1.596 -0.193
C -1.662 -0.707 0.270
S -3.168 1.607 0.700
C 3.068 -0.691 -1.610
H -1.673 -1.785 0.152
C 3.661 0.843 1.087
C -0.489 -0.057 0.272
H 4.439 0.231 0.634
H -6.312 -0.126 0.436
H 4.196 -2.416 -1.989
S 1.020 -0.950 0.241
O 1.549 2.290 0.497
H 3.664 -0.083 -2.283
H -0.402 1.017 0.380
H 4.100 1.669 1.641
H 1.263 0.449 -1.666
H -4.274 -1.772 0.148
C -4.180 -0.710 0.323
H 3.011 0.252 1.728
SMILES: C=C[C@@H](S/C=C/c1cccs1)[S@](C)=O

23
C9H9NO2S2
C -0.474 -1.089 -0.774
H -2.137 -4.868 1.445
O 0.244 4.477 -1.305
H 1.899 2.870 -1.797
H -1.151 0.833 -0.157
C -1.173 -3.288 0.232
C -2.799 -2.848 1.814
C 1.237 2.373 -1.093
H 1.371 1.349 0.845
S 0.346 1.130 -2.063
H -3.545 -2.964 2.582
H 3.812 1.506 1.039
H 3.887 2.409 -0.571
O -0.461 3.187 0.294
H 0.189 -1.619 -1.448
C 1.968 1.833 0.085
S -2.437 -1.290 1.204
H -0.495 -3.880 -0.365
C -0.518 0.252 -0.818
C 3.292 1.923 0.190
C -2.055 -3.819 1.207
N 0.258 3.444 -0.660
C -1.259 -1.921 0.115
SMILES: C=C[C@@H](S/C=C/c1cccs1)[N+](=O)[O-]

31
C15H13FS2
H -3.230 3.185 -0.155
C -0.955 0.670 -0.918
C 2.765 -0.297 2.336
H -0.580 0.007 -3.516
C -2.396 -2.794 -1.569
H -2.226 -1.511 0.132
F -2.466 -4.059 -3.545
C -2.384 2.682 -0.600
C -1.090 -0.776 -2.971
C -2.019 -1.623 -0.924
C 1.669 1.996 1.893
C 0.683 1.741 1.012
C -1.365 -0.603 -1.617
H 1.774 3.030 2.201
S 0.260 0.180 0.367
H 2.147 -0.905 1.696
H 0.055 2.556 0.678
S 3.782 1.685 3.589
H -1.254 -2.087 -4.683
H -2.733 0.852 0.370
C 3.836 -0.816 3.108
C -2.111 1.407 -0.323
H -0.437 1.314 -1.627
H -2.900 -3.593 -1.047
C 2.606 1.064 2.485
H 5.313 0.026 4.505
C -2.107 -2.928 -2.916
C 4.477 0.145 3.838
H -1.770 3.249 -1.288
H 4.117 -1.858 3.121
C -1.461 -1.940 -3.634
SMILES: C=C[C@@H](S/C=C\c1cccs1)c1ccc(F)cc1

30
C13H15NS
S 1.405 0.979 -1.432
H 2.516 4.073 0.994
H -0.404 -0.015 -0.186
C 0.735 -3.973 -0.067
C 0.520 -0.311 -0.669
H 1.169 1.369 1.521
H -2.490 2.597 0.548
C -1.164 -2.598 0.317
H 2.643 3.028 2.513
H 1.315 3.248 -0.906
H -1.008 2.273 1.601
H 1.746 -4.131 -0.419
H -2.295 3.019 -1.761
H 0.470 -6.010 0.554
N -1.229 -4.922 0.942
H -2.808 -3.634 1.217
C 0.147 -2.710 -0.155
H 1.859 -1.845 -1.174
H -1.703 -1.662 0.262
C 1.425 2.269 0.974
C -1.420 2.464 0.621
C 0.019 -5.029 0.482
C 0.910 -1.594 -0.713
C -1.220 2.866 -1.820
H -1.016 2.056 -2.520
C 0.850 2.399 -0.399
C -1.793 -3.712 0.850
C -0.650 2.565 -0.466
C 2.236 3.171 1.523
H -0.765 3.768 -2.233
SMILES: C=C[C@@H](S/C=C/c1ccncc1)C(=C)C